Reaction enthalpies from bond strengths (computed, gas phase, 298.15 K, bond dissociation enthalpies in kJ/mol, machine-learned potential, ±1.9 kJ/mol)

NCc1nncs1 + F (hydrogen fluoride) -> NCF + c1nncs1; broken C-C in NCc1nncs1 416.7, F-H in F (hydrogen fluoride) 570.3; formed C-F in NCF 475.2, C-H in c1nncs1 477.9; ΔH 987.0 - 953.1 = 33.9 kJ/mol

NCc1nnon1 + Br (hydrogen bromide) -> Brc1nnon1 + CN (methylamine); broken C-C in NCc1nnon1 455.6, Br-H in Br (hydrogen bromide) 364.7; formed C-Br in Brc1nnon1 359.2, C-H in CN (methylamine) 387.8; ΔH 820.3 - 747.0 = 73.3 kJ/mol